Computed proton affinities (isolated molecules, 298.15 K, machine-learned potential, ±0.6 kcal/mol):

CN(C)c1ccc2cc(Br)oc2c1

ion formed: atom, proton affinity (kcal/mol)
C[NH+](C)c1ccc2cc(Br)oc2c1: N, 224.9

CNC(Sc1ccccc1)N(C)c1cnnnc1

CNC(Sc1ccccc1)N(C)c1cn[nH+]nc1: N, 236.6
CNC(Sc1ccccc1)N(C)c1cnn[nH+]c1: N, 228.6
C[NH2+]C(Sc1ccccc1)N(C)c1cnnnc1: N, 214.4
CNC(Sc1ccccc1)[NH+](C)c1cnnnc1: N, 211.8

CC(C)CNC(=O)CC=O

CC(C)CNC(=[OH+])CC=O: O, 216.7